**Computed dissociation curves (isolated molecules, molecules kept rigid in the shapes that they have in contact, zero with the same shapes far apart, machine-learned potential, ±0.004 eV)**

BCC(C)(C)C and C#C, B···C:

| distance (Å) | energy (eV) |
| --- | --- |
| 3.51 | -0.026 |
| 3.71 | -0.055 |
| 3.91 | -0.062 |
| 4.11 | -0.058 |
| 4.31 | -0.050 |
| 4.61 | -0.038 |
| 4.91 | -0.028 |
| 5.41 | -0.017 |
| 5.91 | -0.010 |
| 6.91 | -0.004 |
| 7.91 | -0.002 |
| 9.91 | -0.001 |

OC[C@@H]1O[C@@H]1O and CNC, H···N:

| distance (Å) | energy (eV) |
| --- | --- |
| 1.37 | -0.191 |
| 1.57 | -0.518 |
| 1.77 | -0.588 |
| 1.97 | -0.551 |
| 2.17 | -0.476 |
| 2.47 | -0.356 |
| 2.77 | -0.258 |
| 3.27 | -0.150 |
| 3.77 | -0.090 |
| 4.77 | -0.036 |
| 5.77 | -0.016 |
| 7.77 | -0.005 |

CS and c1ccncc1, S···N:

| distance (Å) | energy (eV) |
| --- | --- |
| 3.07 | -0.084 |
| 3.27 | -0.167 |
| 3.47 | -0.186 |
| 3.67 | -0.175 |
| 3.87 | -0.153 |
| 4.17 | -0.117 |
| 4.47 | -0.087 |
| 4.97 | -0.053 |
| 5.47 | -0.033 |
| 6.47 | -0.014 |
| 7.47 | -0.007 |
| 9.47 | -0.003 |